Calculated reaction energies (isolated molecules, 298.15 K, from a machine-learned potential, ±0.7 kcal/mol)

reaction: type | ΔH (kcal/mol)
C=CC1NC(=O)NC1=O + C=CC=C → O=C1NC(=O)C(C2CC=CCC2)N1: Diels-Alder reaction with 1,3-butadiene | -41.6
CC#CC1NC(=O)NC1=O + ClCl → O=C1NC(=O)C(C#CCCl)N1 + Cl: chlorination of a saturated carbon | -23.1